**Isomers (calculated, isolated molecules, 298.15 K, ±0.3 kcal/mol)**

**C5H11NO**

isomer	enthalpy above the lowest of these (kcal/mol)
CC(=O)C[C@@H](C)N	0.0
C=C(C)[C@@H](O)CN	16.9
C[C@@H]1C[C@H](N)CO1	10.7
C[C@@H](C=O)CCN	10.2
COC/C=C/CN	34.0

**C6H7ClO2**

isomer	enthalpy above the lowest of these (kcal/mol)
C=C/C=C(\Cl)C(=O)OC	0.0
C=C/C=C(/Cl)C(=O)OC	2.5

**C8H12N4O4**

isomer	enthalpy above the lowest of these (kcal/mol)
NC(=O)n1ccnc1/C(CCO)=N\OCO	1.8
NC(=O)n1ccnc1/C(CCO)=N/OCO	0.0